Bond dissociation enthalpies, calculated (gas phase, 298.15 K, ±2 kJ/mol):

**O=C(O)c1cc([N+](=O)[O-])no1**

bond,radicals formed,bond dissociation enthalpy (kJ/mol)
C-H,O=C(O)c1[c]c([N+](=O)[O-])no1 + [H] (hydrogen atom),523
O-H,[O]C(=O)c1cc([N+](=O)[O-])no1 + [H] (hydrogen atom),473
C-O,O=[C]c1cc([N+](=O)[O-])no1 + [OH] (hydroxyl radical),462
C-C,O=[C]O + O=[N+]([O-])c1c[c]on1,453
C-N,O=C(O)c1c[c]no1 + O=[N+][O-],285

**CP(C)C=CC(=O)OCB(O)O**

bond,radicals formed,bond dissociation enthalpy (kJ/mol)
B-O,CP(C)C=CC(=O)OC[B]O + [OH] (hydroxyl radical),628
O-H,CP(C)C=CC(=O)OCB([O])O + [H] (hydrogen atom),489
C-H,CP(C)C=[C]C(=O)OCB(O)O + [H] (hydrogen atom),457
C-C,[CH]=CP(C)C + O=[C]OCB(O)O,442
C-B,[CH2]OC(=O)C=CP(C)C + O[B]O,426
C-H,CP(C)[C]=CC(=O)OCB(O)O + [H] (hydrogen atom),426
C-H,[CH2]P(C)C=CC(=O)OCB(O)O + [H] (hydrogen atom),410
C-O,CP(C)C=C[C]=O + [O]CB(O)O,405
C-H,CP(C)C=CC(=O)O[CH]B(O)O + [H] (hydrogen atom),382
C-P,C[P]C + [CH]=CC(=O)OCB(O)O,362
C-O,CP(C)C=CC([O])=O + [CH2]B(O)O,352
C-P,[CH3] (methyl radical) + C[P]C=CC(=O)OCB(O)O,290

**CC(=O)Oc1ncsn1**

bond,radicals formed,bond dissociation enthalpy (kJ/mol)
C-H,CC(=O)Oc1n[c]sn1 + [H] (hydrogen atom),474
C-O,CC([O])=O + [c]1ncsn1,427
C-H,[CH2]C(=O)Oc1ncsn1 + [H] (hydrogen atom),413
C-C,[CH3] (methyl radical) + O=[C]Oc1ncsn1,395
C-O,C[C]=O (acetyl radical) + [O]c1ncsn1,326

**COc1ccc(-c2ccc(C#N)cc2)cc1**

bond,radicals formed,bond dissociation enthalpy (kJ/mol)
C-C,COc1ccc(-c2cc[c]cc2)cc1 + [C]#N,563
C-C,COc1cc[c]cc1 + N#Cc1cc[c]cc1,502
C-H,COc1ccc(-c2c[c]c(C#N)cc2)cc1 + [H] (hydrogen atom),478
C-H,COc1ccc(-c2[c]cc(C#N)cc2)cc1 + [H] (hydrogen atom),473
C-H,COc1[c]cc(-c2ccc(C#N)cc2)cc1 + [H] (hydrogen atom),472
C-H,COc1c[c]c(-c2ccc(C#N)cc2)cc1 + [H] (hydrogen atom),470
C-O,C[O] (methoxy radical) + N#Cc1ccc(-c2cc[c]cc2)cc1,429
C-H,[CH2]Oc1ccc(-c2ccc(C#N)cc2)cc1 + [H] (hydrogen atom),409
C-O,[CH3] (methyl radical) + N#Cc1ccc(-c2ccc([O])cc2)cc1,270

**COCNC(=O)c1cccc(S(C)(=O)=O)c1**

bond,radicals formed,bond dissociation enthalpy (kJ/mol)
C-H,COCNC(=O)c1[c]ccc(S(C)(=O)=O)c1 + [H] (hydrogen atom),482
C-H,COCNC(=O)c1cc[c]c(S(C)(=O)=O)c1 + [H] (hydrogen atom),480
C-H,COCNC(=O)c1c[c]cc(S(C)(=O)=O)c1 + [H] (hydrogen atom),474
C-H,COCNC(=O)c1[c]c(S(C)(=O)=O)ccc1 + [H] (hydrogen atom),471
N-H,COC[N]C(=O)c1cccc(S(C)(=O)=O)c1 + [H] (hydrogen atom),453
C-H,[CH2]S(=O)(=O)c1cccc(C(=O)NCOC)c1 + [H] (hydrogen atom),437
C-C,COCN[C]=O + CS(=O)(=O)c1c[c]ccc1,424
C-N,COC[NH] + CS(=O)(=O)c1cccc([C]=O)c1,411
C-H,[CH2]OCNC(=O)c1cccc(S(C)(=O)=O)c1 + [H] (hydrogen atom),406
C-N,[CH2]OC + CS(=O)(=O)c1cccc(C([NH])=O)c1,400
C-H,CO[CH]NC(=O)c1cccc(S(C)(=O)=O)c1 + [H] (hydrogen atom),394
C-O,[CH3] (methyl radical) + CS(=O)(=O)c1cccc(C(=O)NC[O])c1,355
C-S,COCNC(=O)c1c[c]ccc1 + C[S](=O)=O,348
C-O,C[O] (methoxy radical) + [CH2]NC(=O)c1cccc(S(C)(=O)=O)c1,344
C-S,COCNC(=O)c1cccc([S](=O)=O)c1 + [CH3] (methyl radical),302

**N#Cc1ccc2cccc(C3CC3)c2c1**

bond,radicals formed,bond dissociation enthalpy (kJ/mol)
C-C,[C]#N + [c]1ccc2cccc(C3CC3)c2c1,561
C-H,N#Cc1[c]cc2cccc(C3CC3)c2c1 + [H] (hydrogen atom),480
C-H,N#Cc1[c]c2c(C3CC3)cccc2cc1 + [H] (hydrogen atom),478
C-H,N#Cc1ccc2[c]ccc(C3CC3)c2c1 + [H] (hydrogen atom),475
C-H,N#Cc1c[c]c2cccc(C3CC3)c2c1 + [H] (hydrogen atom),475
C-C,N#Cc1ccc2ccc[c]c2c1 + [CH]1CC1,474
C-H,N#Cc1ccc2cc[c]c(C3CC3)c2c1 + [H] (hydrogen atom),472
C-H,N#Cc1ccc2c[c]cc(C3CC3)c2c1 + [H] (hydrogen atom),472
C-H,N#Cc1ccc2cccc(C3[CH]C3)c2c1 + [H] (hydrogen atom),455
C-H,N#Cc1ccc2cccc([C]3CC3)c2c1 + [H] (hydrogen atom),398

**Cc1ccc(O)nn1**

bond,radicals formed,bond dissociation enthalpy (kJ/mol)
C-O,Cc1cc[c]nn1 + [OH] (hydroxyl radical),483
C-H,Cc1c[c]c(O)nn1 + [H] (hydrogen atom),472
C-H,Cc1[c]cc(O)nn1 + [H] (hydrogen atom),466
C-C,[CH3] (methyl radical) + Oc1cc[c]nn1,428
O-H,Cc1ccc([O])nn1 + [H] (hydrogen atom),412
C-H,[CH2]c1ccc(O)nn1 + [H] (hydrogen atom),383

**CC(CC(=O)O)Cc1ccccc1**

bond,radicals formed,bond dissociation enthalpy (kJ/mol)
C-H,CC(CC(=O)O)Cc1cc[c]cc1 + [H] (hydrogen atom),472
C-H,CC(CC(=O)O)Cc1[c]cccc1 + [H] (hydrogen atom),471
C-H,CC(CC(=O)O)Cc1c[c]ccc1 + [H] (hydrogen atom),471
C-O,CC(C[C]=O)Cc1ccccc1 + [OH] (hydroxyl radical),459
O-H,CC(CC([O])=O)Cc1ccccc1 + [H] (hydrogen atom),458
C-C,[CH2]C(C)CC(=O)O + [c]1ccccc1 (phenyl radical),434
C-H,[CH2]C(CC(=O)O)Cc1ccccc1 + [H] (hydrogen atom),427
C-H,C[C](CC(=O)O)Cc1ccccc1 + [H] (hydrogen atom),406
C-H,CC([CH]C(=O)O)Cc1ccccc1 + [H] (hydrogen atom),397
C-C,[CH2]C(C)Cc1ccccc1 + O=[C]O,392
C-H,CC([CH]c1ccccc1)CC(=O)O + [H] (hydrogen atom),374
C-C,[CH3] (methyl radical) + O=C(O)C[CH]Cc1ccccc1,374
C-C,C[CH]Cc1ccccc1 + [CH2]C(=O)O,359
C-C,C[CH]CC(=O)O + [CH2]c1ccccc1 (benzyl radical),322